# Reaction thermochemistry (calculated, gas phase, 298.15 K, from a machine-learned potential, ±0.5 kcal/mol)

reaction	reaction enthalpy (kcal/mol)	Gibbs energy of reaction (kcal/mol)
C=CCC=CCC + C (methane) → C=CCC=C + CCC (propane)	4.9	4.0